A relaxed molecule: calculated positions (pm); atoms in the order of the SMILES, hydrogens last

atom  x (pm)  y (pm)  z (pm)
C1    102.6   -299.3  206.8
C2    99.2    -185.4  167.7
C3    91.5    -48.6   117.2
C4    -7.1    -39.0   2.4
O5    -7.3    96.5    -40.8
C6    -100.0  124.8   -134.6
C7    -104.7  241.3   -198.9
Cl8   8.8     367.1   -171.0
H9    107.0   -399.2  242.3
H10   60.2    19.0    196.8
H11   189.5   -15.6   83.0
H12   23.2    -104.3  -79.6
H13   -107.1  -68.1   35.4
H14   -174.2  48.7    -155.7
H15   -181.5  262.2   -271.3

SMILES: C#CCCO/C=C\Cl